# Conformers (computed, isolated molecules, atoms numbered as in the SMILES, hydrogens last, ±0.1 kcal/mol)

## COC[C@@H]1CCC=C[C@@H]1c1ccncc1

conformer: shape | energy above the lowest (kcal/mol)
- 1: C1-O2-C3-C4 -174°; O2-C3-C4-C5 -178°; C8-C9-C10-C11 141° | 0.00
- 2: C1-O2-C3-C4 74°; O2-C3-C4-C5 -180°; C8-C9-C10-C11 -33° | 1.56
- 3: C1-O2-C3-C4 -179°; O2-C3-C4-C5 -52°; C8-C9-C10-C11 153° | 1.79
- 4: C1-O2-C3-C4 171°; O2-C3-C4-C5 47°; C8-C9-C10-C11 -42° | 2.56

## COC[C@@H]1CCC=C[C@H]1c1ccncc1

- 1: C1-O2-C3-C4 179°; O2-C3-C4-C5 65°; C8-C9-C10-C11 47° | 0.00
- 2: C1-O2-C3-C4 -179°; O2-C3-C4-C5 -63°; C8-C9-C10-C11 54° | 0.82
- 3: C1-O2-C3-C4 -179°; O2-C3-C4-C5 -171°; C8-C9-C10-C11 28° | 1.05
- 4: C1-O2-C3-C4 -78°; O2-C3-C4-C5 -62°; C8-C9-C10-C11 56° | 1.82

## COC(=O)[C@@H]1N[C@@H]1SC

- 1: C1-O2-C3-O4 1°; O2-C3-C5-N6 -176°; N6-C7-S8-C9 80° | 0.00
- 2: C1-O2-C3-O4 0°; O2-C3-C5-N6 178°; N6-C7-S8-C9 -155° | 0.63
- 3: C1-O2-C3-O4 -5°; O2-C3-C5-N6 -13°; N6-C7-S8-C9 -153° | 1.04
- 4: C1-O2-C3-O4 -5°; O2-C3-C5-N6 -3°; N6-C7-S8-C9 78° | 1.18
- 5: C1-O2-C3-O4 -4°; O2-C3-C5-N6 -20°; N6-C7-S8-C9 -154° | 3.10